**Calculated conformers (gas phase, atoms numbered as in the SMILES, hydrogens last, machine-learned potential, ±0.1 kcal/mol)**

CSN[C@@H](C(=O)O)P(C)C:

| conformer | shape | relative energy (kcal/mol) |
| --- | --- | --- |
| 1 | C1-S2-N3-C4 66°; S2-N3-C4-C5 81°; N3-C4-C5-O6 -162°; C4-C5-O7-H16 -7°; N3-C4-P8-C9 -88° | 0.00 |
| 2 | C1-S2-N3-C4 -116°; S2-N3-C4-C5 86°; N3-C4-C5-O6 -161°; C4-C5-O7-H16 -5°; N3-C4-P8-C9 169° | 0.23 |
| 3 | C1-S2-N3-C4 110°; S2-N3-C4-C5 75°; N3-C4-C5-O6 26°; C4-C5-O7-H16 -177°; N3-C4-P8-C9 55° | 0.67 |
| 4 | C1-S2-N3-C4 -116°; S2-N3-C4-C5 67°; N3-C4-C5-O6 28°; C4-C5-O7-H16 -178°; N3-C4-P8-C9 -83° | 0.74 |
| 5 | C1-S2-N3-C4 -65°; S2-N3-C4-C5 84°; N3-C4-C5-O6 -142°; C4-C5-O7-H16 178°; N3-C4-P8-C9 59° | 1.91 |

CSN[C@@H](C)C(=O)O:

| conformer | shape | relative energy (kcal/mol) |
| --- | --- | --- |
| 1 | C1-S2-N3-C4 -113°; S2-N3-C4-C5 79°; N3-C4-C6-O7 11°; C4-C6-O8-H17 -177° | 0.00 |
| 2 | C1-S2-N3-C4 69°; S2-N3-C4-C5 80°; N3-C4-C6-O7 9°; C4-C6-O8-H17 -178° | 0.01 |
| 3 | C1-S2-N3-C4 111°; S2-N3-C4-C5 59°; N3-C4-C6-O7 -32°; C4-C6-O8-H17 176° | 0.51 |
| 4 | C1-S2-N3-C4 117°; S2-N3-C4-C5 171°; N3-C4-C6-O7 -23°; C4-C6-O8-H17 177° | 0.74 |
| 5 | C1-S2-N3-C4 112°; S2-N3-C4-C5 80°; N3-C4-C6-O7 -163°; C4-C6-O8-H17 -5° | 1.14 |

17
CSN[C@@H](C)C(=O)O conformer 1, 0.00 kcal/mol
C -1.439 0.149 -2.534
S 0.314 0.040 -2.158
N 0.258 -0.725 -0.644
C 0.708 0.080 0.484
C -0.377 1.047 0.931
C 1.135 -0.865 1.584
O 1.280 -2.053 1.459
O 1.384 -0.219 2.737
H -1.875 -0.843 -2.606
H -1.515 0.651 -3.498
H -1.961 0.733 -1.780
H 0.728 -1.620 -0.659
H 1.608 0.660 0.237
H -0.633 1.696 0.095
H -1.268 0.497 1.232
H -0.035 1.662 1.758
H 1.687 -0.889 3.362

17
CSN[C@@H](C)C(=O)O conformer 2, 0.01 kcal/mol
C 2.031 1.164 1.497
S 0.617 0.259 2.162
N -0.556 0.390 0.966
C -0.330 -0.325 -0.280
C -0.699 -1.795 -0.141
C -1.125 0.365 -1.365
O -1.694 1.418 -1.244
O -1.103 -0.324 -2.519
H 1.777 2.208 1.328
H 2.811 1.106 2.256
H 2.408 0.715 0.580
H -0.881 1.334 0.808
H 0.717 -0.256 -0.606
H -0.447 -2.348 -1.042
H -0.150 -2.213 0.700
H -1.765 -1.895 0.058
H -1.608 0.197 -3.156

17
CSN[C@@H](C)C(=O)O conformer 3, 0.51 kcal/mol
C 1.839 -1.971 1.439
S 1.968 -0.379 0.615
N 0.617 -0.468 -0.405
C -0.492 0.423 -0.096
C -0.145 1.913 -0.105
C -1.559 0.184 -1.137
O -1.344 -0.127 -2.279
O -2.795 0.417 -0.658
H 2.673 -2.023 2.138
H 1.917 -2.779 0.717
H 0.904 -2.045 1.989
H 0.869 -0.418 -1.383
H -0.889 0.149 0.881
H 0.631 2.106 0.633
H 0.223 2.204 -1.089
H -1.018 2.516 0.140
H -3.401 0.298 -1.400

17
CSN[C@@H](C)C(=O)O conformer 4, 0.74 kcal/mol
C -0.881 0.688 -2.622
S -1.363 1.295 -1.002
N -1.074 -0.096 -0.057
C -0.054 0.048 0.967
C -0.066 -1.183 1.869
C 1.314 0.166 0.325
O 1.631 -0.214 -0.768
O 2.187 0.731 1.186
H -1.530 -0.129 -2.928
H -1.008 1.526 -3.307
H 0.155 0.368 -2.606
H -1.938 -0.423 0.350
H -0.192 0.945 1.579
H -1.033 -1.269 2.363
H 0.703 -1.103 2.633
H 0.105 -2.079 1.275
H 3.044 0.730 0.741

CSN[C@@H](Cc1ccccc1)C(=O)O:

| conformer | shape | relative energy (kcal/mol) |
| --- | --- | --- |
| 1 | C1-S2-N3-C4 -68°; S2-N3-C4-C5 146°; N3-C4-C5-C6 -63°; C4-C5-C6-C7 104°; N3-C4-C12-O13 169° | 0.00 |
| 2 | C1-S2-N3-C4 70°; S2-N3-C4-C5 84°; N3-C4-C5-C6 67°; C4-C5-C6-C7 -80°; N3-C4-C12-O13 3° | 1.00 |
| 3 | C1-S2-N3-C4 117°; S2-N3-C4-C5 173°; N3-C4-C5-C6 -62°; C4-C5-C6-C7 102°; N3-C4-C12-O13 -26° | 1.04 |
| 4 | C1-S2-N3-C4 113°; S2-N3-C4-C5 62°; N3-C4-C5-C6 61°; C4-C5-C6-C7 -86°; N3-C4-C12-O13 165° | 1.39 |
| 5 | C1-S2-N3-C4 123°; S2-N3-C4-C5 173°; N3-C4-C5-C6 -63°; C4-C5-C6-C7 -76°; N3-C4-C12-O13 151° | 2.03 |

CSN[C@@H](Oc1ccccc1)C(=O)O:

| conformer | shape | relative energy (kcal/mol) |
| --- | --- | --- |
| 1 | C1-S2-N3-C4 -115°; S2-N3-C4-O5 -63°; N3-C4-O5-C6 -65°; C4-O5-C6-C7 101°; N3-C4-C12-O13 51° | 0.00 |
| 2 | C1-S2-N3-C4 -102°; S2-N3-C4-O5 78°; N3-C4-O5-C6 67°; C4-O5-C6-C7 -4°; N3-C4-C12-O13 16° | 0.84 |
| 3 | C1-S2-N3-C4 -109°; S2-N3-C4-O5 -60°; N3-C4-O5-C6 -161°; C4-O5-C6-C7 169°; N3-C4-C12-O13 84° | 1.23 |
| 4 | C1-S2-N3-C4 -72°; S2-N3-C4-O5 76°; N3-C4-O5-C6 -173°; C4-O5-C6-C7 61°; N3-C4-C12-O13 122° | 1.25 |
| 5 | C1-S2-N3-C4 -111°; S2-N3-C4-O5 179°; N3-C4-O5-C6 -80°; C4-O5-C6-C7 -170°; N3-C4-C12-O13 142° | 2.02 |